**Computed effects of one substituent (isolated molecules, 298.15 K, ±0.02 eV)**

**Bond dissociation enthalpy**

substituent: molecule; product; bond dissociation enthalpy (eV)
dimethylamino: CC(=O)OC(C)N(C)C; [CH3] + CC(O[C]=O)N(C)C; 3.984
methoxymethyl: COCC(C)OC(C)=O; COCC(C)O[C]=O + [CH3]; 4.060
2-thienyl: CC(=O)OC(C)c1cccs1; [CH3] + CC(O[C]=O)c1cccs1; 4.065
hydroxymethyl: CC(=O)OC(C)CO; [CH3] + CC(CO)O[C]=O; 4.069
4-chlorophenyl: CC(=O)OC(C)c1ccc(Cl)cc1; [CH3] + CC(O[C]=O)c1ccc(Cl)cc1; 4.078
propargyl: C#CCC(C)OC(C)=O; C#CCC(C)O[C]=O + [CH3]; 4.082
fluoromethyl: CC(=O)OC(C)CF; [CH3] + CC(CF)O[C]=O; 4.105
cyanomethyl: CC(=O)OC(C)CC#N; [CH3] + CC(CC#N)O[C]=O; 4.137

**Deprotonation enthalpy**

substituent: molecule; product; deprotonation enthalpy (eV)
carboxy: CC(CCC(=O)O)C(N)=O; C[C-](CCC(=O)O)C(N)=O; 15.424
hydroxymethyl: CC(CCCO)C(N)=O; C[C-](CCCO)C(N)=O; 15.789
hydroxy: CC(CCO)C(N)=O; C[C-](CCO)C(N)=O; 15.872
bromo: CC(CCBr)C(N)=O; C[C-](CCBr)C(N)=O; 15.925
formyl: CC(CCC=O)C(N)=O; C[C-](CCC=O)C(N)=O; 16.063
mercapto: CC(CCS)C(N)=O; C[C-](CCS)C(N)=O; 16.094
fluoro: CC(CCF)C(N)=O; C[C-](CCF)C(N)=O; 16.097
tert-butyl: CC(CCC(C)(C)C)C(N)=O; C[C-](CCC(C)(C)C)C(N)=O; 16.301